## Conformers, computed (isolated molecules, atoms numbered as in the SMILES, hydrogens last, ±0.4 kJ/mol)

### N#CCC(=O)Nc1nnncc1OCc1cnc(F)nn1

conformer: shape | ΔE (kJ/mol)
1: C2-C3-C4-O5 -174°; C3-C4-N6-C7 -176°; C4-N6-C7-N8 131°; C11-C12-O13-C14 -8°; C12-O13-C14-C15 -69° | 0.00
2: C2-C3-C4-O5 -123°; C3-C4-N6-C7 14°; C4-N6-C7-N8 20°; C11-C12-O13-C14 -4°; C12-O13-C14-C15 -71° | 5.56
3: C2-C3-C4-O5 -121°; C3-C4-N6-C7 14°; C4-N6-C7-N8 17°; C11-C12-O13-C14 -2°; C12-O13-C14-C15 -177° | 8.41
4: C2-C3-C4-O5 2°; C3-C4-N6-C7 -2°; C4-N6-C7-N8 -2°; C11-C12-O13-C14 1°; C12-O13-C14-C15 179° | 11.60

### N#CCNc1cccc(Cl)c1

1: C2-C3-N4-C5 -61°; C3-N4-C5-C6 -19° | 0.00
2: C2-C3-N4-C5 -61°; C3-N4-C5-C6 163° | 0.23
3: C2-C3-N4-C5 172°; C3-N4-C5-C6 -163° | 3.36
4: C2-C3-N4-C5 84°; C3-N4-C5-C6 -20° | 3.83
5: C2-C3-N4-C5 172°; C3-N4-C5-C6 18° | 4.05

### CC(=O)CC(=O)O[C@H](C)CCO

1: C1-C2-C4-C5 166°; C2-C4-C5-O6 -98°; C4-C5-O7-C8 -176°; C5-O7-C8-C9 -83°; O7-C8-C10-C11 -67°; hydrogen bond O12-H···O3 2.02 Å | 0.00
2: C1-C2-C4-C5 178°; C2-C4-C5-O6 97°; C4-C5-O7-C8 173°; C5-O7-C8-C9 -78°; O7-C8-C10-C11 -57° | 7.47
3: C1-C2-C4-C5 -76°; C2-C4-C5-O6 11°; C4-C5-O7-C8 180°; C5-O7-C8-C9 -80°; O7-C8-C10-C11 -57° | 8.80
4: C1-C2-C4-C5 -68°; C2-C4-C5-O6 -3°; C4-C5-O7-C8 -173°; C5-O7-C8-C9 -146°; O7-C8-C10-C11 -64° | 9.38
5: C1-C2-C4-C5 44°; C2-C4-C5-O6 -112°; C4-C5-O7-C8 -179°; C5-O7-C8-C9 -157°; O7-C8-C10-C11 -176° | 11.29

### N#CC[SiH2]CC(N)=O

1: C2-C3-Si4-C5 47°; C3-Si4-C5-C6 54°; Si4-C5-C6-N7 -101°; C5-C6-N7-H15 4° | 0.00
2: C2-C3-Si4-C5 -47°; C3-Si4-C5-C6 -64°; Si4-C5-C6-N7 -172°; C5-C6-N7-H15 -174° | 3.00
3: C2-C3-Si4-C5 180°; C3-Si4-C5-C6 -63°; Si4-C5-C6-N7 -117°; C5-C6-N7-H15 -180° | 6.74

### CC[C@H]1C[C@H](S(C)(=O)=O)[C@@H]2N[C@@H](O)N[C@@H]2[C@@H]1N

1: C1-C2-C3-C4 56°; C4-C5-S6-C7 177°; N11-C12-O13-H33 137°; C15-C16-N17-H37 179°; C2 on C3 axial; S6 on C5 equatorial; N11 on C10 axial; N14 on C15 equatorial; N17 on C16 axial | 0.00
2: C1-C2-C3-C4 57°; C4-C5-S6-C7 71°; N11-C12-O13-H33 94°; C15-C16-N17-H37 179°; C2 on C3 axial; S6 on C5 equatorial; N11 on C10 axial; N14 on C15 equatorial; N17 on C16 axial | 3.71
3: C1-C2-C3-C4 167°; C4-C5-S6-C7 72°; N11-C12-O13-H33 93°; C15-C16-N17-H37 179°; C2 on C3 axial; S6 on C5 equatorial; N11 on C10 axial; N14 on C15 equatorial; N17 on C16 axial | 5.75
4: C1-C2-C3-C4 57°; C4-C5-S6-C7 175°; N11-C12-O13-H33 123°; C15-C16-N17-H37 -39°; C2 on C3 axial; S6 on C5 equatorial; N11 on C10 axial; N14 on C15 equatorial; N17 on C16 axial; hydrogen bond N17-H···N11 2.27 Å | 9.92
5: C1-C2-C3-C4 55°; C4-C5-S6-C7 168°; N11-C12-O13-H33 -90°; C15-C16-N17-H37 60°; C2 on C3 axial; S6 on C5 equatorial; N11 on C10 axial; N14 on C15 equatorial; N17 on C16 axial; hydrogen bond N11-H···O9 2.21 Å | 10.94

### CC[C@H]1C[C@@H](S(C)(=O)=O)[C@H]2N[C@H](O)N[C@H]2[C@H]1N

1: C1-C2-C3-C4 178°; C4-C5-S6-C7 -177°; N11-C12-O13-H33 -138°; C15-C16-N17-H37 -176°; C2 on C3 equatorial; S6 on C5 equatorial; N11 on C10 axial; N14 on C15 equatorial; N17 on C16 axial | 0.00
2: C1-C2-C3-C4 69°; C4-C5-S6-C7 -175°; N11-C12-O13-H33 -135°; C15-C16-N17-H37 -177°; C2 on C3 equatorial; S6 on C5 equatorial; N11 on C10 axial; N14 on C15 equatorial; N17 on C16 axial | 0.53
3: C1-C2-C3-C4 71°; C4-C5-S6-C7 170°; N11-C12-O13-H33 60°; C15-C16-N17-H37 -59°; C2 on C3 equatorial; S6 on C5 equatorial; N11 on C10 axial; N14 on C15 equatorial; N17 on C16 axial | 1.21
4: C1-C2-C3-C4 179°; C4-C5-S6-C7 -70°; N11-C12-O13-H33 -86°; C15-C16-N17-H37 43°; C2 on C3 equatorial; S6 on C5 equatorial; N11 on C10 axial; N14 on C15 equatorial; N17 on C16 axial; hydrogen bond N17-H···N11 2.28 Å | 7.48
5: C1-C2-C3-C4 179°; C4-C5-S6-C7 -169°; N11-C12-O13-H33 92°; C15-C16-N17-H37 -60°; C2 on C3 equatorial; S6 on C5 equatorial; N11 on C10 axial; N14 on C15 equatorial; N17 on C16 axial; hydrogen bond N11-H···O9 2.23 Å | 9.94